Calculated reaction enthalpies from bond strengths (gas phase, 298.15 K, bond dissociation enthalpies in kJ/mol, from a machine-learned potential, ±2 kJ/mol)

O=[N+]([O-])c1cocn1 + methane (C) -> Cc1ocnc1[N+](=O)[O-] + hydrogen ([H][H]): ΔH 24.5 kJ/mol
  broken: C-H in O=[N+]([O-])c1cocn1 518.8, C-H in methane (C) 438.0
  formed: C-C in Cc1ocnc1[N+](=O)[O-] 496.9, H-H in hydrogen ([H][H]) 435.4